Conformers, computed (isolated molecules, atoms numbered as in the SMILES, hydrogens last, from a machine-learned potential, ±0.4 kJ/mol)

CP(C)NC(=O)[C@]1(S(=O)(=O)Nc2cncnn2)CCC[C@H]1P(C)C:

{"conformer": "1", "shape": "C1-P2-N4-C5 -86°; P2-N4-C5-O6 10°; N4-C5-C7-S8 48°; C5-C7-S8-O9 52°; C7-S8-N11-C12 81°; hydrogen bond N4-H···O10 2.15 Å", "relative_energy_kj_per_mol": 0.00}
{"conformer": "2", "shape": "C1-P2-N4-C5 -53°; P2-N4-C5-O6 1°; N4-C5-C7-S8 -66°; C5-C7-S8-O9 -151°; C7-S8-N11-C12 -72°", "relative_energy_kj_per_mol": 4.59}
{"conformer": "3", "shape": "C1-P2-N4-C5 -85°; P2-N4-C5-O6 9°; N4-C5-C7-S8 48°; C5-C7-S8-O9 -77°; C7-S8-N11-C12 97°; hydrogen bond N4-H···O9 2.14 Å", "relative_energy_kj_per_mol": 10.29}
{"conformer": "4", "shape": "C1-P2-N4-C5 52°; P2-N4-C5-O6 0°; N4-C5-C7-S8 -57°; C5-C7-S8-O9 -157°; C7-S8-N11-C12 -66°; hydrogen bond N4-H···O10 2.14 Å", "relative_energy_kj_per_mol": 16.93}
{"conformer": "5", "shape": "C1-P2-N4-C5 -180°; P2-N4-C5-O6 7°; N4-C5-C7-S8 -64°; C5-C7-S8-O9 -170°; C7-S8-N11-C12 -130°", "relative_energy_kj_per_mol": 17.65}

CP(C)NC(=O)[C@]1(S(=O)(=O)Nc2cncnn2)CCC[C@@H]1P(C)C:

{"conformer": "1", "shape": "C1-P2-N4-C5 54°; P2-N4-C5-O6 -4°; N4-C5-C7-S8 -118°; C5-C7-S8-O9 44°; C7-S8-N11-C12 -86°; hydrogen bond N11-H···O6 2.08 Å", "relative_energy_kj_per_mol": 0.00}
{"conformer": "2", "shape": "C1-P2-N4-C5 53°; P2-N4-C5-O6 -1°; N4-C5-C7-S8 -39°; C5-C7-S8-O9 -168°; C7-S8-N11-C12 87°; hydrogen bond N4-H···O10 2.04 Å", "relative_energy_kj_per_mol": 7.37}
{"conformer": "3", "shape": "C1-P2-N4-C5 -77°; P2-N4-C5-O6 0°; N4-C5-C7-S8 -164°; C5-C7-S8-O9 -169°; C7-S8-N11-C12 -89°; hydrogen bond N11-H···O6 1.94 Å", "relative_energy_kj_per_mol": 8.82}
{"conformer": "4", "shape": "C1-P2-N4-C5 -49°; P2-N4-C5-O6 -7°; N4-C5-C7-S8 -61°; C5-C7-S8-O9 178°; C7-S8-N11-C12 104°", "relative_energy_kj_per_mol": 19.07}
{"conformer": "5", "shape": "C1-P2-N4-C5 -51°; P2-N4-C5-O6 0°; N4-C5-C7-S8 -155°; C5-C7-S8-O9 52°; C7-S8-N11-C12 -81°; hydrogen bond N11-H···O6 2.02 Å", "relative_energy_kj_per_mol": 24.60}